**Calculated bonds broken and formed (isolated molecules, 298.15 K, bond dissociation enthalpies in kcal/mol, ±0.5 kcal/mol)**

COCPCCl + chlorine, ClCl -> hydrogen chloride, Cl + ClCOCPCCl
Broken: H-C in COCPCCl 96.7, Cl-Cl in chlorine, ClCl 57.8
Formed: H-Cl in hydrogen chloride, Cl 103.0, C-Cl in ClCOCPCCl 83.6
ΔH = 154.5 - 186.6 = -32.1 kcal/mol

COPC + hydrogen fluoride, F -> CPF + methanol, CO
Broken: P-O in COPC 82.6, F-H in hydrogen fluoride, F 136.3
Formed: P-F in CPF 116.7, O-H in methanol, CO 104.7
ΔH = 218.9 - 221.4 = -2.5 kcal/mol

CP(C)CPC1CCC1 + hydrogen chloride, Cl -> CP(C)CPC1(Cl)CCC1 + hydrogen, [H][H]
Broken: C-H in CP(C)CPC1CCC1 94.4, Cl-H in hydrogen chloride, Cl 103.0
Formed: C-Cl in CP(C)CPC1(Cl)CCC1 81.0, H-H in hydrogen, [H][H] 104.1
ΔH = 197.4 - 185.1 = 12.3 kcal/mol